# Reaction energies (calculated, isolated molecules, 298.15 K, machine-learned potential, ±0.7 kcal/mol)

| reaction | ΔH (kcal/mol) | ΔG (kcal/mol) | log10 K |
| --- | --- | --- | --- |
| O=C(NCC1CC1)OCS + O ⇌ NCC1CC1 + O=C(O)OCS | 9.7 | 8.5 | -6.2 |
| CC(C)c1c[nH]c2cc(CO)ccc12 + ClCl ⇌ CC(C)c1c[nH]c2cc(CO)c(Cl)cc12 + Cl | -30.3 | -29.2 | 21.4 |
| CSC1C=C(F)C1 + Br ⇌ CSC1CC(F)C1Br | -21.2 | -10.4 | 7.7 |
| CC(=O)Oc1cc(C(F)(F)F)ccn1 + ClCl ⇌ O=C(CCl)Oc1cc(C(F)(F)F)ccn1 + Cl | -22.3 | -21.4 | 15.7 |
| CN(C)c1nc(CN)co1 + ClCl ⇌ CN(C)c1nc(CN)c(Cl)o1 + Cl | -26.0 | -25.6 | 18.8 |
| C#CCCc1cccc(CC)c1 + ClCl ⇌ C#CCCc1cccc(CCCl)c1 + Cl | -29.1 | -28.1 | 20.6 |
| CS(=O)C1=CC(=O)C=CC1=O + Br ⇌ CS(=O)C1=CC(=O)CC(Br)C1=O | -10.6 | 0.2 | -0.2 |
| CC1CCC(=O)C(C2CC2)C1 + NO ⇌ CC1CCC(=NO)C(C2CC2)C1 + O | -10.6 | -8.9 | 6.5 |
| CC(C)(C)c1nnsn1 + C ⇌ CC + CC(C)c1nnsn1 | 4.6 | 3.1 | -2.3 |
| CCC(CC1CO1)(OC)OC + C ⇌ CCC(OC)OC + CCC1CO1 | 6.6 | 3.3 | -2.4 |
| CC(=O)C1CS1 + ClCl ⇌ CC(=O)C1(Cl)CS1 + Cl | -26.6 | -26.2 | 19.2 |
| Cc1cscc1C(C)C + C ⇌ CCC + Cc1cscc1C | 2.7 | 1.0 | -0.7 |